# Geometry, calculated (isolated molecules, Å, at the energy minimum)

31
C11H16N2O2
C 0.87 -1.02 -0.17
C -1.74 2.03 1.53
H -3.09 1.70 3.13
H 3.75 0.08 -1.61
C 0.89 -2.32 -0.68
C -2.01 -0.33 -1.14
H 0.14 0.04 1.53
H -3.73 2.71 1.87
C 2.96 -1.90 -1.85
C -1.20 0.39 -0.09
O -0.65 2.54 1.43
H -1.34 -0.79 -1.86
C -2.83 2.52 2.47
H -2.67 0.36 -1.66
H 4.11 -3.31 -2.74
H -1.65 3.52 3.77
H 4.82 -1.81 -2.64
H 1.90 -3.77 -1.89
H -0.83 -1.36 1.09
H -2.27 4.46 2.62
H -0.63 1.21 -0.53
N -2.50 3.70 3.24
C 1.91 -2.76 -1.51
H 1.93 0.84 -0.14
C 2.95 -0.60 -1.35
C -0.26 -0.52 0.69
C 1.92 -0.17 -0.52
H 0.09 -3.00 -0.42
N 3.96 -2.31 -2.74
H -2.62 -1.11 -0.68
O -2.16 0.97 0.83

Structure: C[C@H](Cc1ccc(N)cc1)OC(=O)CN

47
C15H30N2
H 1.13 -1.92 0.34
H 2.40 3.24 1.12
C 1.46 1.01 -0.05
H -1.73 1.59 1.10
H -0.40 1.70 -0.82
C 0.40 -2.41 -1.64
H 1.14 -2.12 -2.39
H 0.80 0.12 -1.87
H -0.73 5.17 0.47
C -0.63 -0.22 1.46
H -1.69 -5.01 0.76
H 0.38 -4.05 0.69
C 1.28 -0.21 -0.95
N -2.03 -3.25 -0.38
H -2.63 -1.85 1.04
H -1.40 -0.47 2.20
H 2.27 -0.57 -1.25
C 0.51 -1.45 -0.44
H 1.11 4.97 -1.06
H 0.43 -4.49 -2.19
H -1.69 -5.20 -1.00
C 0.42 3.36 0.22
H 2.23 1.63 -0.52
C -0.84 -1.08 0.20
C -0.69 1.29 1.26
H 1.77 -4.00 -1.18
H 0.24 3.69 -1.92
C 1.43 3.69 1.32
H -1.22 -2.76 1.50
H -1.42 -0.52 -0.54
C 0.95 3.89 -1.12
H -3.03 -3.39 -0.43
H -0.58 -2.31 -2.10
C -0.89 4.09 0.51
H 0.32 -0.50 1.92
H -0.38 1.77 2.20
C -1.71 -2.27 0.64
C 0.17 1.83 0.11
H 1.09 3.34 2.29
H 1.86 0.73 0.92
C 0.69 -3.89 -1.32
C -1.38 -4.55 -0.18
H 1.56 4.77 1.39
N 0.05 -4.49 -0.16
H -1.29 3.84 1.49
H -1.65 3.83 -0.24
H 1.91 3.44 -1.39

Structure: CC(C)(C)[C@H]1CC[C@@H]2CCNCNC[C@H]2CC1